Calculated positions (Å), relaxed molecules. Atoms in the order of the SMILES, hydrogens last

**COc1ncccc1[SiH3]**

atom  x (Å)   y (Å)   z (Å)
C1    -2.157  -0.145  1.763
O2    -1.224  0.552   0.941
C3    -0.318  -0.196  0.283
N4    -0.334  -1.506  0.431
C5    0.591   -2.204  -0.248
C6    1.535   -1.625  -1.072
C7    1.524   -0.234  -1.206
C8    0.586   0.525   -0.524
Si9   0.483   2.380   -0.645
H10   -2.787  0.625   2.194
H11   -2.747  -0.839  1.170
H12   -1.641  -0.700  2.544
H13   0.558   -3.278  -0.113
H14   2.256   -2.236  -1.593
H15   2.249   0.254   -1.844
H16   0.684   3.015   0.670
H17   -0.817  2.806   -1.191
H18   1.562   2.806   -1.561

**O=[N+]([O-])c1ccc(/C(=C/[SiH3])C2CC2)cc1**

atom  x (Å)   y (Å)   z (Å)
O1    4.847   1.654   -1.800
N2    3.839   2.329   -1.649
O3    3.775   3.536   -1.835
C4    2.618   1.642   -1.217
C5    2.660   0.274   -0.998
C6    1.502   -0.367  -0.586
C7    0.307   0.340   -0.412
C8    -0.929  -0.374  -0.011
C9    -2.146  0.049   -0.408
Si10  -3.755  -0.812  -0.044
C11   -0.765  -1.622  0.796
C12   0.036   -1.599  2.067
C13   -1.457  -1.758  2.127
C14   0.310   1.723   -0.628
C15   1.461   2.382   -1.030
H16   3.584   -0.263  -1.149
H17   1.524   -1.431  -0.402
H18   -2.186  0.931   -1.040
H19   -4.739  -0.380  -1.056
H20   -4.276  -0.449  1.291
H21   -3.611  -2.278  -0.111
H22   -0.695  -2.533  0.213
H23   0.652   -2.454  2.297
H24   0.446   -0.646  2.371
H25   -1.860  -2.724  2.389
H26   -2.030  -0.912  2.476
H27   -0.591  2.293   -0.459
H28   1.477   3.449   -1.192